Geometry of C[C@@H](c1cc2ccccc2cn1)C1CC[C@@H]2CCC[C@H]2CC1, C21H27N (calculated, isolated molecules, Å, at the energy minimum)

49
C[C@@H](c1cc2ccccc2cn1)C1CC[C@@H]2CCC[C@H]2CC1 C21H27N
H -2.2719 -3.9966 -0.5182
C -4.1709 -2.9390 -0.2325
C -0.4345 0.3716 1.0206
H 2.5421 2.9667 -4.4866
C 3.3699 1.6772 -1.4276
C 2.5841 2.2477 -2.4517
C -2.8325 -3.4966 0.2723
H -3.3751 0.8804 1.4749
C 3.1582 2.5277 -3.7126
H 2.1148 0.2047 2.3037
H 6.3102 1.4499 -3.1150
H -4.0795 -2.6256 -1.2743
C -2.8650 -0.0260 1.8104
H 0.5979 2.9616 -2.9216
H -3.0083 -4.2356 1.0546
H 2.2554 1.9297 2.6411
H 0.1147 2.3723 1.4831
H -5.1511 -1.0289 0.2555
C -0.7277 -2.0473 0.1221
C 4.7319 1.3919 -1.6892
C 2.7429 1.4169 -0.1856
H -3.3941 -0.3617 2.7072
H 0.5661 -1.3995 1.7011
C 5.2700 1.6703 -2.9200
C 0.1901 -1.0026 0.7530
H 0.9470 0.9910 3.3567
C -3.0076 -1.0869 0.7263
C 0.6530 1.4443 1.2673
H 5.3381 0.9506 -0.9092
H -1.4307 1.2856 2.7080
C 1.2245 2.5178 -2.1541
C -4.3980 -1.7138 0.6459
H -1.8385 -2.4714 1.9064
H 1.0600 -0.8835 0.1010
H -0.1747 -2.9886 0.0616
H 4.9234 2.4567 -4.9043
H -0.9675 0.7003 0.1241
N 0.6559 2.2693 -1.0017
H -1.0583 -0.4051 2.9267
C -2.0483 -2.2885 0.8474
C 1.4149 1.7125 -0.0066
H -4.7150 -2.0233 1.6465
H 3.3239 0.9826 0.6157
C -1.4230 0.3203 2.1951
C 1.5472 1.1220 2.4576
H -2.8088 -0.6200 -0.2448
C 4.4799 2.2435 -3.9424
H -0.9567 -1.7571 -0.9091
H -4.9787 -3.6677 -0.1791

Rotational constants (GHz): 0.600, 0.130, 0.122